Calculated bonds broken and formed (isolated molecules, 298.15 K, bond dissociation enthalpies in kcal/mol, ±0.6 kcal/mol):

CC(C)(C)c1cc(C(=O)O)ccn1 + hydrogen, [H][H] -> 2-tert-butylpyridine, CC(C)(C)c1ccccn1 + formic acid, O=CO
Broken: C-C in CC(C)(C)c1cc(C(=O)O)ccn1 104.7, H-H in hydrogen, [H][H] 104.1
Formed: C-H in 2-tert-butylpyridine, CC(C)(C)c1ccccn1 111.6, C-H in formic acid, O=CO 98.4
ΔH = 208.8 - 210.0 = -1.2 kcal/mol